# Reaction enthalpies from bond strengths (calculated, isolated molecules, 298.15 K, bond dissociation enthalpies in kJ/mol, from a machine-learned potential, ±2 kJ/mol)

[N-]=[N+]=NC(=O)c1cccc(CO)c1 + hydrogen fluoride, F → OCF + azidocarbonylbenzene, [N-]=[N+]=NC(=O)c1ccccc1
Broken: C-C in [N-]=[N+]=NC(=O)c1cccc(CO)c1 416.7, F-H in hydrogen fluoride, F 570.3
Formed: C-F in OCF 487.8, C-H in azidocarbonylbenzene, [N-]=[N+]=NC(=O)c1ccccc1 473.4
ΔH = 987.0 - 961.2 = 25.8 kJ/mol

CC(=O)NCOC(=O)CS + hydrogen, [H][H] → N-methylacetamide, CNC(C)=O + O=C(O)CS
Broken: C-O in CC(=O)NCOC(=O)CS 364.7, H-H in hydrogen, [H][H] 435.4
Formed: C-H in N-methylacetamide, CNC(C)=O 391.9, O-H in O=C(O)CS 457.6
ΔH = 800.1 - 849.5 = -49.4 kJ/mol

CC(=O)OCNC(=O)OCF + hydrogen, [H][H] → fluoromethane, CF + CC(=O)OCNC(=O)O
Broken: C-O in CC(=O)OCNC(=O)OCF 398.4, H-H in hydrogen, [H][H] 435.4
Formed: C-H in fluoromethane, CF 422.7, O-H in CC(=O)OCNC(=O)O 463.3
ΔH = 833.8 - 886.0 = -52.2 kJ/mol